# Vibrations of Cc1ccc(/C(O)=C/C(=O)CP(C)C)cc1, C13H17O2P, calculated (gas phase, harmonic)

Frequencies (harmonic, cm-1): 16, 24, 26, 43, 72, 86, 127, 162, 178, 190, 216, 237, 249, 274, 284, 302, 318, 356, 405, 411, 461, 494, 540, 593, 647, 656, 680, 700, 727, 735, 765, 783, 797, 814, 840, 842, 857, 865, 924, 928, 969, 972, 974, 978, 993, 1010, 1038, 1064, 1097, 1117, 1139, 1202, 1207, 1234, 1250, 1312, 1320, 1321, 1335, 1340, 1392, 1418, 1435, 1451, 1463, 1463, 1474, 1477, 1479, 1497, 1501, 1553, 1616, 1639, 1662, 1676, 3029, 3034, 3040, 3061, 3084, 3107, 3119, 3121, 3123, 3123, 3130, 3130, 3176, 3178, 3200, 3217, 3235
Zero-point energy: 711 kJ/mol
Entropy at 298.15 K (vibrations below 60 cm^-1 counted as 60): 558.0 J/(mol K)
Rotational constants (GHz): 1.192, 0.192, 0.175